**Computed bond dissociation enthalpies (isolated molecules, 298.15 K, ±0.02 eV)**

O=Cc1nc(Br)co1:

bond: radicals formed, bond dissociation enthalpy (eV)
C-C: [CH]=O + Brc1co[c]n1, 4.449
C-Br: O=Cc1n[c]co1 + [Br], 3.681
C-H: O=[C]c1nc(Br)co1 + [H], 4.053
C-H: O=Cc1nc(Br)[c]o1 + [H], 5.336

O=Cc1nc(C(=O)O)co1:

C-C: [CH]=O + O=C(O)c1co[c]n1, 4.432
C-C: O=Cc1n[c]co1 + O=[C]O, 4.786
C-O: O=[C]c1coc(C=O)n1 + [OH], 4.766
C-H: O=[C]c1nc(C(=O)O)co1 + [H], 4.056
O-H: [O]C(=O)c1coc(C=O)n1 + [H], 4.824
C-H: O=Cc1nc(C(=O)O)[c]o1 + [H], 5.318

O=Cc1nc(CO)co1:

C-C: [CH]=O + OCc1co[c]n1, 4.428
C-C: O=Cc1n[c]co1 + [CH2]O, 4.650
C-O: [CH2]c1coc(C=O)n1 + [OH], 3.597
C-H: O=[C]c1nc(CO)co1 + [H], 4.039
C-H: O=Cc1nc([CH]O)co1 + [H], 3.626
O-H: [O]Cc1coc(C=O)n1 + [H], 4.586
C-H: O=Cc1nc(CO)[c]o1 + [H], 5.278